## Enthalpies of homolysis, computed (gas phase, 298.15 K, some bonds left out, from a machine-learned potential, ±1.7 kJ/mol)

### CC(Cl)=[N+]=[N-]

bond	radicals formed	enthalpy of homolysis (kJ/mol)
C-C	[CH3] + [N-]=[N+]=[C]Cl	349
C-H	[CH2]C(Cl)=[N+]=[N-] + [H]	302

### CC(F)=[N+]=[N-]

bond	radicals formed	enthalpy of homolysis (kJ/mol)
C-C	[CH3] + [N-]=[N+]=[C]F	345
C-H	[CH2]C(F)=[N+]=[N-] + [H]	274

### CC(N)=[N+]=[N-]

bond	radicals formed	enthalpy of homolysis (kJ/mol)
C-C	[CH3] + [N-]=[N+]=[C]N	301
C-H	[CH2]C(N)=[N+]=[N-] + [H]	267
N-H	CC([NH])=[N+]=[N-] + [H]	253

### CC(O)=[N+]=[N-]

bond	radicals formed	enthalpy of homolysis (kJ/mol)
C-C	[CH3] + [N-]=[N+]=[C]O	316
C-H	[CH2]C(O)=[N+]=[N-] + [H]	275
O-H	CC([O])=[N+]=[N-] + [H]	203

### CN(C)CC=[N+]=[N-]

bond	radicals formed	enthalpy of homolysis (kJ/mol)
C-N	[CH3] + C[N]CC=[N+]=[N-]	335
C-N	C[N]C + [CH2]C=[N+]=[N-]	260
C-C	[CH2]N(C)C + [CH]=[N+]=[N-]	330
C-H	[CH2]N(C)CC=[N+]=[N-] + [H]	387
C-H	CN(C)[CH]C=[N+]=[N-] + [H]	283
C-H	CN(C)C[C]=[N+]=[N-] + [H]	399

### COC(=O)C(C)=[N+]=[N-]

bond	radicals formed	enthalpy of homolysis (kJ/mol)
C-O	[CH3] + CC(=[N+]=[N-])C([O])=O	359
C-C	COC(=O)[C]=[N+]=[N-] + [CH3]	401
C-H	[CH2]OC(=O)C(C)=[N+]=[N-] + [H]	415
C-H	[CH2]C(=[N+]=[N-])C(=O)OC + [H]	371

### COC(C)=[N+]=[N-]

bond	radicals formed	enthalpy of homolysis (kJ/mol)
C-O	[CH3] + CC([O])=[N+]=[N-]	110
C-C	CO[C]=[N+]=[N-] + [CH3]	314
C-H	[CH2]OC(C)=[N+]=[N-] + [H]	408
C-H	[CH2]C(=[N+]=[N-])OC + [H]	269

### CS(=O)(=O)CC=[N+]=[N-]

bond	radicals formed	enthalpy of homolysis (kJ/mol)
C-S	[CH3] + [N-]=[N+]=CC[S](=O)=O	296
C-S	C[S](=O)=O + [CH2]C=[N+]=[N-]	226
C-C	[CH2]S(C)(=O)=O + [CH]=[N+]=[N-]	374
C-H	[CH2]S(=O)(=O)CC=[N+]=[N-] + [H]	438
C-H	CS(=O)(=O)[CH]C=[N+]=[N-] + [H]	350
C-H	CS(=O)(=O)C[C]=[N+]=[N-] + [H]	410